# Computed bonds broken and formed (isolated molecules, 298.15 K, bond dissociation enthalpies in kcal/mol, ±0.5 kcal/mol)

CC(C)(C)CNC(=O)OCF + O -> O=C(NCO)OCF + CC(C)C; broken C-C in CC(C)(C)CNC(=O)OCF 82.6, O-H in O 118.6; formed C-O in O=C(NCO)OCF 93.3, C-H in CC(C)C 96.8; ΔH 201.2 - 190.1 = 11.1 kcal/mol